# Calculated reaction energies (isolated molecules, 298.15 K, machine-learned potential, ±0.6 kcal/mol)

reaction	type	reaction enthalpy (kcal/mol)	Gibbs energy of reaction (kcal/mol)	log10 K
CN(C)CC(O)C1CC1 + ClCl (chlorine) ⇌ CN(CCl)CC(O)C1CC1 + Cl (hydrogen chloride)	chlorination of a saturated carbon	-33.7	-33.2	24.4
CN(C)CC(O)C1CC1 + [H][H] (hydrogen) ⇌ CC(C)C(O)CN(C)C	opening of the three-membered ring with hydrogen	-37.4	-29.4	21.5